**Bonds broken and formed, computed (gas phase, 298.15 K, bond dissociation enthalpies in kJ/mol, ±1.9 kJ/mol)**

NC(=O)C1CS1 + hydrogen peroxide (OO) -> O=C(O)C1CS1 + hydroxylamine (NO); broken C-N in NC(=O)C1CS1 421.4, O-O in hydrogen peroxide (OO) 209.5; formed C-O in O=C(O)C1CS1 455.8, N-O in hydroxylamine (NO) 265.9; ΔH 630.9 - 721.7 = -90.8 kJ/mol

NC1CS1 + chloromethane (CCl) -> CC1CS1 + NCl; broken C-N in NC1CS1 380.9, C-Cl in chloromethane (CCl) 349.7; formed C-C in CC1CS1 387.8, N-Cl in NCl 256.4; ΔH 730.6 - 644.2 = 86.4 kJ/mol

OB(O)C1CS1 + chloromethane (CCl) -> methane (C) + OB(O)C1(Cl)CS1; broken H-C in OB(O)C1CS1 397.8, C-Cl in chloromethane (CCl) 349.7; formed H-C in methane (C) 438.0, C-Cl in OB(O)C1(Cl)CS1 322.6; ΔH 747.5 - 760.6 = -13.1 kJ/mol